**Electron affinities of radicals, calculated (isolated molecules, 298.15 K, ±0.6 kcal/mol)**

radical: anion, electron affinity (kcal/mol)
- CC(C)(C)c1c(C[NH])cccc1-c1ccccc1: CC(C)(C)c1c(C[NH-])cccc1-c1ccccc1, 27.5
- O=C[C](NC1CCSC1)c1ccccc1: O=C[C-](NC1CCSC1)c1ccccc1, 43.0
- O=CC([N]C1CCSC1)c1ccccc1: O=CC([N-]C1CCSC1)c1ccccc1, 48.7